Isomers of C11H14O3S, computed (gas phase, 298.15 K, ±0.2 kcal/mol)

isomer,relative enthalpy (kcal/mol)
CS(=O)(=O)[C@@H]1C[C@H](c2ccccc2)CO1,0.0
CS(=O)(=O)[C@@H]1C[C@@H](c2ccccc2)CO1,1.0